# Electron affinities of radicals, calculated (isolated molecules, 298.15 K, machine-learned potential, ±2 kJ/mol)

radical: anion | electron affinity (kJ/mol)
[CH2]S(=O)C(C)=CC#CC: [CH2-]S(=O)C(C)=CC#CC | 191
[CH2]C(=O)OC(=O)CC(=O)[SiH3]: [CH2-]C(=O)OC(=O)CC(=O)[SiH3] | 290
CC(=O)OC(=O)[CH]C(=O)[SiH3]: CC(=O)OC(=O)[CH-]C(=O)[SiH3] | 347
[CH2]C(=O)Nc1ncccc1C: [CH2-]C(=O)Nc1ncccc1C | 192
CC(=O)[N]c1ncccc1C: CC(=O)[N-]c1ncccc1C | 261